Computed conformers (isolated molecules, atoms numbered as in the SMILES, hydrogens last, ±0.004 eV)

C=CCC[C@@H](C)OC(=O)CC(F)(F)F:

| conformer | shape | energy above the lowest (eV) |
| --- | --- | --- |
| 1 | C1-C2-C3-C4 117°; C2-C3-C4-C5 -61°; C3-C4-C5-C6 180°; C4-C5-O7-C8 155°; C5-O7-C8-O9 3° | 0.000 |
| 2 | C1-C2-C3-C4 -110°; C2-C3-C4-C5 -56°; C3-C4-C5-C6 -176°; C4-C5-O7-C8 153°; C5-O7-C8-O9 2° | 0.046 |
| 3 | C1-C2-C3-C4 116°; C2-C3-C4-C5 -177°; C3-C4-C5-C6 -58°; C4-C5-O7-C8 81°; C5-O7-C8-O9 4° | 0.069 |
| 4 | C1-C2-C3-C4 118°; C2-C3-C4-C5 175°; C3-C4-C5-C6 67°; C4-C5-O7-C8 81°; C5-O7-C8-O9 4° | 0.070 |
| 5 | C1-C2-C3-C4 118°; C2-C3-C4-C5 -180°; C3-C4-C5-C6 179°; C4-C5-O7-C8 105°; C5-O7-C8-O9 1° | 0.072 |

FC/C=C/S:

| conformer | shape | energy above the lowest (eV) |
| --- | --- | --- |
| 1 | F1-C2-C3-C4 116°; C3-C4-S5-H10 1° | 0.000 |
| 2 | F1-C2-C3-C4 116°; C3-C4-S5-H10 177° | 0.015 |